Bonds broken and formed (calculated, isolated molecules, 298.15 K, bond dissociation enthalpies in kJ/mol, machine-learned potential, ±2 kJ/mol):

CCC(=O)NCCc1ccccc1 + Cl -> CCC(=O)NC(Cl)Cc1ccccc1 + [H][H]
Broken: C-H in CCC(=O)NCCc1ccccc1 391, Cl-H in Cl 431
Formed: C-Cl in CCC(=O)NC(Cl)Cc1ccccc1 335, H-H in [H][H] 435
ΔH = 822 - 770 = 52 kJ/mol